## Tautomeric equilibria, computed (gas phase, 298.15 K, ±0.02 eV)

| tautomer A | tautomer B | ΔH (A to B) (eV) | ΔG (A to B) (eV) |
| --- | --- | --- | --- |
| CC(=O)OC(=O)C[N+](=O)[O-] | C=C(O)OC(=O)C[N+](=O)[O-] | 0.809 | 0.828 |
| CC(=O)OC(=O)C[N+](=O)[O-] | C=C(O)OC(O)=C[N+](=O)[O-] | 1.305 | 1.359 |
| CC(=O)OC(=O)C[N+](=O)[O-] | C=C(O)OC(=O)C=[N+]([O-])O | 1.172 | 1.201 |
| CC(=O)OC(=O)C[N+](=O)[O-] | CC(=O)OC(O)=C[N+](=O)[O-] | 0.300 | 0.334 |
| NC(=O)C=CCBr | N=C(O)C=CCBr | 0.462 | 0.490 |
| O=CC1COC(C(F)(F)F)C1 | OC=C1COC(C(F)(F)F)C1 | 0.402 | 0.404 |
| CS(=O)(=O)CNC(=O)NCF | CS(=O)(=O)CN=C(O)NCF | 0.516 | 0.546 |
| CS(=O)(=O)CNC(=O)NCF | CS(=O)(=O)CNC(O)=NCF | 0.666 | 0.672 |
| CC(=O)c1ccc(C(N)=O)cc1 | C=C(O)c1ccc(C(=N)O)cc1 | 1.004 | 1.031 |
| CC(=O)c1ccc(C(N)=O)cc1 | C=C(O)c1ccc(C(N)=O)cc1 | 0.514 | 0.531 |
| CC(=O)c1ccc(C(N)=O)cc1 | CC(=O)c1ccc(C(=N)O)cc1 | 0.493 | 0.504 |
| O=C(OCO)OC[N+](=O)[O-] | O=C(OC=[N+]([O-])O)OCO | 0.759 | 0.741 |
| CC(=O)c1ccc(C2CC2)[nH]1 | CC(O)=C1C=CC(C2CC2)=N1 | 0.546 | 0.584 |
| CC(=O)c1ccc(C2CC2)[nH]1 | CC(O)=c1ccc(=C2CC2)[nH]1 | 1.738 | 1.744 |
| CC(=O)c1ccc(C2CC2)[nH]1 | C=C(O)C1C=CC(=C2CC2)N1 | 2.050 | 2.078 |
| CC(=O)c1ccc(C2CC2)[nH]1 | CC(=O)C1C=CC(C2CC2)=N1 | 0.811 | 0.824 |
| CC(=O)Nc1ccc2c(C)c[nH]c2c1 | C=C(O)Nc1ccc2c(C)c[nH]c2c1 | 1.085 | 1.109 |